Geometry and vibrations, calculated (isolated molecules, Å, at the energy minimum)

CN[C@@H](C#CCSc1cc[nH]c1)Sc1cnco1, C12H13N3OS2:

Harmonic vibrations (cm^-1): 22, 26, 41, 56, 70, 77, 89, 104, 127, 138, 151, 219, 239, 259, 287, 300, 308, 318, 370, 434, 475, 484, 514, 549, 594, 645, 659, 660, 688, 703, 722, 736, 807, 812, 857, 863, 864, 873, 886, 903, 927, 946, 960, 992, 1060, 1092, 1099, 1125, 1133, 1158, 1164, 1165, 1175, 1185, 1206, 1233, 1249, 1251, 1257, 1273, 1330, 1340, 1397, 1453, 1458, 1470, 1496, 1502, 1519, 1520, 1528, 1568, 1596, 2285, 3003, 3056, 3075, 3091, 3110, 3135, 3253, 3273, 3276, 3276, 3280, 3514, 3610
Zero-point energy: 622 kJ/mol
Entropy at 298.15 K (vibrations below 60 cm^-1 counted as 60): 582.6 J/(mol K)
Rotational constants (GHz): 0.428, 0.278, 0.184

31
CN[C@@H](C#CCSc1cc[nH]c1)Sc1cnco1
C 3.791 1.936 -1.629
N 2.503 1.764 -2.293
C 1.728 0.679 -1.722
C 1.208 0.961 -0.385
C 0.867 1.320 0.718
C 0.482 1.769 2.050
S 0.308 0.422 3.269
C -1.148 -0.334 2.672
C -2.495 -0.049 3.047
C -3.301 -0.863 2.291
N -2.497 -1.629 1.487
C -1.192 -1.314 1.704
S 0.400 0.384 -2.965
C -0.457 -0.928 -2.245
C -1.643 -1.030 -1.600
N -1.899 -2.363 -1.303
C -0.868 -2.988 -1.770
O 0.053 -2.211 -2.359
H 4.297 2.793 -2.067
H 3.705 2.087 -0.548
H 4.403 1.054 -1.808
H 1.963 2.617 -2.209
H 2.355 -0.213 -1.706
H 1.249 2.429 2.455
H -0.456 2.321 2.012
H -2.814 0.661 3.789
H -4.370 -0.966 2.265
H -2.798 -2.243 0.748
H -0.393 -1.783 1.160
H -2.313 -0.238 -1.320
H -0.668 -4.044 -1.736

CN[C@@](C#N)(OC(=O)c1nc([C@@H](N)/C=N\O)nn1C=O)C(F)F, C10H11F2N7O4:

Harmonic vibrations (cm^-1): 7, 19, 26, 42, 44, 55, 77, 90, 110, 116, 130, 141, 143, 158, 177, 206, 220, 231, 246, 251, 267, 292, 294, 322, 354, 374, 397, 412, 444, 448, 466, 510, 533, 578, 590, 608, 665, 693, 728, 742, 745, 779, 782, 841, 844, 861, 879, 892, 914, 921, 1012, 1023, 1045, 1065, 1119, 1139, 1144, 1159, 1167, 1176, 1190, 1240, 1256, 1282, 1313, 1321, 1335, 1340, 1377, 1386, 1392, 1411, 1418, 1455, 1473, 1508, 1514, 1548, 1566, 1584, 1653, 1697, 1797, 1805, 2312, 3024, 3066, 3082, 3114, 3140, 3156, 3183, 3509, 3569, 3602, 3843
Zero-point energy: 629 kJ/mol
Entropy at 298.15 K (vibrations below 60 cm^-1 counted as 60): 673.4 J/(mol K)
Rotational constants (GHz): 0.468, 0.132, 0.115

34
CN[C@@](C#N)(OC(=O)c1nc([C@@H](N)/C=N\O)nn1C=O)C(F)F
C -3.214 -0.589 -2.005
N -3.741 -0.430 -0.652
C -3.083 -1.135 0.366
C -3.057 -2.581 0.072
N -3.044 -3.709 -0.173
O -1.642 -0.827 0.528
C -1.319 0.452 0.713
O -2.078 1.374 0.846
C 0.167 0.617 0.682
N 0.894 0.699 -0.399
C 2.159 0.928 0.097
C 3.339 1.055 -0.807
N 4.498 1.523 -0.062
C 3.551 -0.257 -1.536
N 4.317 -0.408 -2.545
O 4.919 0.811 -2.900
N 2.235 0.974 1.406
N 0.941 0.779 1.787
C 0.575 0.729 3.144
O -0.548 0.502 3.487
C -3.786 -0.898 1.719
F -3.071 -1.482 2.696
F -4.997 -1.482 1.677
H -2.182 -0.242 -2.108
H -3.262 -1.637 -2.289
H -3.846 -0.023 -2.681
H -3.829 0.543 -0.396
H 3.096 1.806 -1.561
H 4.685 0.911 0.722
H 5.304 1.510 -0.673
H 3.059 -1.164 -1.209
H 5.427 0.569 -3.678
H 1.432 0.918 3.797
H -3.897 0.162 1.933

CN[C@@H](C#N)COCC(C)(C)[C@H]1CCC[C@@H](Br)S1, C13H23BrN2OS:

Harmonic vibrations (cm^-1): 10, 25, 39, 43, 61, 73, 94, 118, 130, 144, 158, 181, 206, 218, 226, 246, 263, 271, 281, 289, 296, 314, 338, 362, 377, 391, 428, 432, 460, 486, 589, 608, 670, 706, 727, 741, 783, 788, 851, 869, 895, 910, 932, 946, 965, 967, 998, 1014, 1037, 1040, 1055, 1077, 1092, 1106, 1119, 1148, 1153, 1165, 1169, 1188, 1189, 1222, 1234, 1242, 1258, 1275, 1287, 1290, 1316, 1331, 1334, 1348, 1350, 1375, 1387, 1392, 1394, 1405, 1420, 1452, 1465, 1480, 1486, 1489, 1496, 1496, 1500, 1504, 1506, 1513, 1519, 1525, 1530, 2278, 2976, 2999, 3000, 3002, 3021, 3036, 3039, 3041, 3043, 3044, 3052, 3060, 3081, 3082, 3085, 3093, 3101, 3115, 3118, 3126, 3134, 3139, 3536
Zero-point energy: 924 kJ/mol
Entropy at 298.15 K (vibrations below 60 cm^-1 counted as 60): 634.3 J/(mol K)
Rotational constants (GHz): 0.630, 0.105, 0.096

41
CN[C@@H](C#N)COCC(C)(C)[C@H]1CCC[C@@H](Br)S1
C -0.168 -5.346 2.065
N 0.133 -3.924 1.980
C 1.435 -3.638 1.418
C 1.629 -4.225 0.067
N 1.741 -4.713 -0.976
C 1.655 -2.138 1.362
O 0.658 -1.600 0.531
C 0.776 -0.195 0.402
C -0.356 0.330 -0.481
C -1.698 0.069 0.200
C -0.304 -0.410 -1.821
C -0.110 1.837 -0.730
C -1.150 2.515 -1.617
C -0.770 3.948 -1.974
C -0.652 4.866 -0.760
C 0.401 4.355 0.198
Br 0.576 5.550 1.723
S 0.019 2.726 0.868
H -1.168 -5.470 2.473
H -0.113 -5.865 1.102
H 0.535 -5.819 2.750
H -0.564 -3.443 1.425
H 2.196 -4.075 2.068
H 2.652 -1.915 0.967
H 1.573 -1.738 2.378
H 1.747 0.053 -0.049
H 0.741 0.264 1.395
H -2.526 0.385 -0.432
H -1.774 0.597 1.151
H -1.809 -0.997 0.391
H -1.159 -0.157 -2.446
H 0.608 -0.166 -2.369
H -0.316 -1.484 -1.651
H 0.870 1.927 -1.214
H -1.257 1.945 -2.541
H -2.117 2.507 -1.110
H -1.515 4.361 -2.655
H 0.181 3.944 -2.516
H -0.381 5.874 -1.076
H -1.605 4.924 -0.232
H 1.387 4.342 -0.262

CN[C@@H](C#N)COCC(C)(C)[C@H]1CCC[C@H](Br)S1, C13H23BrN2OS:

Harmonic vibrations (cm^-1): 7, 16, 30, 46, 70, 99, 108, 128, 132, 166, 185, 201, 212, 232, 236, 243, 273, 277, 290, 294, 301, 321, 362, 379, 390, 425, 445, 456, 499, 521, 555, 567, 587, 625, 701, 733, 795, 814, 856, 862, 895, 902, 926, 958, 966, 984, 988, 1013, 1022, 1046, 1058, 1075, 1085, 1097, 1121, 1146, 1155, 1157, 1185, 1190, 1198, 1213, 1220, 1252, 1263, 1277, 1281, 1299, 1310, 1323, 1335, 1346, 1374, 1381, 1387, 1397, 1400, 1406, 1423, 1437, 1465, 1474, 1486, 1490, 1493, 1495, 1497, 1507, 1508, 1512, 1516, 1522, 1528, 2296, 2949, 2982, 3014, 3024, 3031, 3031, 3034, 3037, 3037, 3043, 3067, 3072, 3081, 3087, 3088, 3093, 3107, 3111, 3114, 3128, 3128, 3137, 3538
Zero-point energy: 925 kJ/mol
Entropy at 298.15 K (vibrations below 60 cm^-1 counted as 60): 619.3 J/(mol K)
Rotational constants (GHz): 0.333, 0.233, 0.175

41
CN[C@@H](C#N)COCC(C)(C)[C@H]1CCC[C@H](Br)S1
C 3.954 -1.364 -2.360
N 3.515 -1.132 -0.990
C 2.167 -1.606 -0.750
C 2.130 -3.077 -0.784
N 2.073 -4.232 -0.798
C 1.683 -1.135 0.613
O 1.685 0.274 0.572
C 0.953 0.894 1.621
C -0.220 1.711 1.068
C 0.358 2.791 0.152
C -0.934 2.368 2.247
C -1.145 0.759 0.281
C -1.917 -0.250 1.127
C -2.583 -1.324 0.271
C -3.611 -0.752 -0.696
C -3.054 0.323 -1.614
Br -1.805 -0.507 -2.913
S -2.311 1.700 -0.757
H 3.264 -0.958 -3.110
H 4.051 -2.436 -2.531
H 4.932 -0.911 -2.501
H 3.517 -0.141 -0.786
H 1.448 -1.250 -1.506
H 0.678 -1.527 0.791
H 2.356 -1.507 1.391
H 0.608 0.142 2.334
H 1.627 1.569 2.154
H 1.125 3.353 0.687
H 0.809 2.350 -0.736
H -0.409 3.493 -0.170
H -1.255 1.636 2.989
H -1.813 2.916 1.909
H -0.266 3.076 2.740
H -0.511 0.224 -0.433
H -2.673 0.274 1.716
H -1.241 -0.736 1.835
H -3.076 -2.053 0.914
H -1.820 -1.866 -0.293
H -4.423 -0.285 -0.132
H -4.041 -1.547 -1.305
H -3.827 0.744 -2.248